# Cross cut from graphene, hydrogen on its rim, C124H36, heated, 1.5 ps at each temperature, calculated

| temperature (K) | bonds left from before heating | pieces | outcome |
| --- | --- | --- | --- |
| 1000 | 100% | 1 | holds its shape |
| 1800 | 100% | 1 | holds its shape |
| 2500 | 100% | 1 | holds its shape |
| 3200 | 100% | 1 | holds its shape |
| 4000 | 100% | 1 | holds its shape |